Computed heats of reaction (isolated molecules, 298.15 K, ±3 kJ/mol):

reaction: reaction enthalpy (kJ/mol)
CC1CCCC(C#N)O1 + CC=O → CC(=O)C1CCCC(C#N)O1 + C: -26
CSc1cc(NCC2CCC(O)c3cnc(Cl)nc32)ccc1O + Cl → CSc1cc(NCC2CCC(O)c3cncnc32)ccc1O + ClCl: 126
OB(O)C1NC1c1ccc(CCl)cc1 + Cl → Cc1ccc(C2NC2B(O)O)cc1 + ClCl: 113
Nc1cnc(C(=O)O)cc1[N+](=O)[O-] + O → Nc1ccc(C(=O)O)nc1 + O[N+](=O)[O-]: 118
CC(Br)C(Br)C=NC(F)(F)F → CC=CC=NC(F)(F)F + BrBr: 96
N#Cc1cncc(OCCl)c1 + Cl → COc1cncc(C#N)c1 + ClCl: 121
COCC1CCC=CC1(Cl)CO + Cl → COCC1CCC=CC1CO + ClCl: 135
CCc1cncc(NC(C)=O)c1Cl + Cl → CCc1cncc(NC(C)=O)c1 + ClCl: 123
Cc1ccc2c([N+](=O)[O-])c(Br)oc2c1 + O → Cc1ccc2cc(Br)oc2c1 + O[N+](=O)[O-]: 105
NCC1CCCC(O)C1 + Cl → NCC1CCCC(Cl)C1 + O: -24
CC(C)(C)C(O)CC(O)C(=O)C1CCC1 → CC(C)(C)C(O)C=CC(=O)C1CCC1 + O: 50
CN(CCl)C1CCCC(N)O1 + Cl → CN(C)C1CCCC(N)O1 + ClCl: 138